Computed positions (Å) and forces (kcal/mol/Å, ±0.2), distorted molecules. Atoms in the order of the SMILES, hydrogens last

C=CCC/C(=N/C)B(O)O

Energy above the relaxed shape: 4.8 kcal/mol

{"atoms": ["C", "C", "C", "C", "C", "N", "C", "B", "O", "O", "H", "H", "H", "H", "H", "H", "H", "H", "H", "H", "H", "H"],
 "positions": [[-0.011, -2.529, -1.004], [-0.47, -2.179, 0.211], [0.351, -1.541, 1.262], [-0.182, -0.128, 1.603], [0.093, 0.841, 0.439], [1.257, 1.248, 0.306], [1.54, 2.125, -0.874], [-1.179, 1.194, -0.485], [-1.762, 2.445, -0.473], [-1.719, 0.308, -1.309], [1.035, -2.332, -1.259], [-0.646, -3.048, -1.711], [-1.491, -2.413, 0.419], [0.343, -2.152, 2.163], [1.403, -1.449, 0.993], [0.395, 0.237, 2.434], [-1.238, -0.146, 1.859], [2.342, 1.65, -1.461], [0.669, 2.342, -1.496], [1.955, 3.046, -0.496], [-1.373, 3.018, 0.146], [-1.266, -0.533, -1.29]],
 "forces": [[6.4, 4.1, 10.4], [17.7, -14.4, -26.0], [-4.6, 13.8, 10.9], [16.8, 0.4, -13.7], [-70.9, -25.7, 12.5], [56.0, 31.5, -30.4], [9.0, -19.7, 17.3], [13.9, 32.5, 13.4], [-11.3, -35.6, -21.1], [-15.2, -12.3, -16.1], [-9.6, -3.1, -1.6], [2.7, 2.9, -0.9], [-14.0, 0.0, 8.7], [-5.0, -1.5, 3.1], [-2.0, 0.4, -7.2], [1.7, 4.6, 12.5], [-2.4, -1.8, 1.2], [-10.6, 2.6, 2.9], [1.0, -2.2, -1.0], [1.3, 8.2, 1.9], [16.1, 23.2, 23.8], [3.2, -7.8, -0.5]]}

C=C(/C=C/[Si](C)(C)C)C(C)C

Energy above the relaxed shape: 50.9 kcal/mol

{"atoms": ["C", "C", "C", "C", "Si", "C", "C", "C", "C", "C", "C", "H", "H", "H", "H", "H", "H", "H", "H", "H", "H", "H", "H", "H", "H", "H", "H", "H", "H", "H", "H"],
 "positions": [[3.035, -0.237, -0.774], [1.89, -0.344, -0.057], [0.607, 0.129, -0.687], [-0.585, -0.045, -0.068], [-2.185, 0.625, -0.791], [-1.774, 1.616, -2.385], [-3.041, 1.806, 0.433], [-3.342, -0.864, -1.279], [1.841, -1.035, 1.233], [1.783, -0.08, 2.36], [3.246, -1.989, 1.407], [2.959, 0.329, -1.77], [4.043, -0.433, -0.496], [0.624, 0.66, -1.469], [-0.657, -0.554, 0.872], [-2.699, 1.994, -2.887], [-1.284, 0.917, -3.149], [-1.095, 2.44, -2.204], [-3.213, 1.214, 1.297], [-2.419, 2.614, 0.599], [-3.933, 2.068, 0.044], [-4.211, -0.435, -1.647], [-3.577, -1.443, -0.387], [-2.888, -1.487, -1.859], [1.06, -1.75, 1.266], [1.7, -0.63, 3.333], [0.859, 0.566, 2.292], [2.622, 0.584, 2.439], [4.058, -1.304, 1.568], [3.111, -2.525, 2.371], [3.294, -2.61, 0.627]],
 "forces": [[-30.0, 48.6, -46.1], [2.0, 0.1, -53.3], [1.4, -95.5, 173.2], [-9.7, 15.0, -22.1], [-4.0, -2.2, -19.9], [-7.4, -34.7, -20.7], [48.8, -72.7, -14.0], [-5.5, 89.6, 118.6], [86.2, -41.9, 7.2], [-46.9, 10.0, 46.8], [-77.1, 80.4, 92.3], [2.6, -21.4, 33.3], [6.7, -12.4, 11.4], [12.9, 87.0, -141.6], [4.4, -8.3, 9.6], [15.3, -4.2, 11.7], [-12.6, 21.0, 22.8], [2.0, 5.2, 1.0], [-2.7, -4.7, 26.9], [25.7, 38.8, 13.5], [-69.3, 26.5, -29.0], [-39.5, 10.0, -22.6], [-4.6, 4.0, 5.2], [60.3, -80.6, -92.9], [-22.9, -11.4, 0.8], [2.4, 10.6, -16.2], [20.9, -12.8, 1.7], [12.7, 4.9, -5.1], [12.6, 1.4, -9.0], [1.5, 2.4, -16.4], [14.0, -52.4, -67.3]]}

COCc1cccc(OP(=O)(O)O)c1

Energy above the relaxed shape: 8.8 kcal/mol

{"atoms": ["C", "O", "C", "C", "C", "C", "C", "C", "O", "P", "O", "O", "O", "C", "H", "H", "H", "H", "H", "H", "H", "H", "H", "H", "H"],
 "positions": [[2.333, -2.834, 0.533], [2.89, -1.586, 1.044], [1.896, -0.694, 1.424], [1.156, -0.118, 0.231], [1.884, 0.32, -0.867], [1.25, 0.845, -1.937], [-0.182, 1.001, -1.929], [-0.879, 0.568, -0.839], [-2.25, 0.648, -0.886], [-3.122, 1.259, 0.293], [-3.032, 0.663, 1.589], [-2.661, 2.787, 0.247], [-4.556, 1.257, -0.398], [-0.239, -0.018, 0.245], [1.691, -3.273, 1.288], [3.15, -3.459, 0.334], [1.825, -2.623, -0.341], [2.407, 0.084, 2.018], [1.191, -1.179, 2.133], [2.999, 0.197, -0.861], [1.772, 1.177, -2.787], [-0.703, 1.395, -2.757], [-2.716, 3.21, 1.087], [-5.132, 0.649, 0.065], [-0.859, -0.295, 1.119]],
 "forces": [[16.0, 39.8, 49.2], [7.4, -32.8, -7.4], [-12.1, 6.6, 16.1], [-15.4, -4.0, 24.2], [45.5, -15.1, 15.8], [-65.1, 14.3, -9.3], [49.7, -10.3, 2.3], [6.3, -5.9, 7.1], [-24.2, 4.8, 6.5], [4.1, 35.1, -50.2], [-1.8, -21.4, 36.6], [-4.3, -22.0, -23.2], [16.7, 1.4, 6.7], [4.2, 1.4, 18.4], [-5.3, -3.2, 2.0], [25.6, -19.8, -4.7], [-29.9, 4.9, -41.9], [-4.6, -1.8, -10.3], [2.0, 4.3, -9.7], [-28.7, 3.3, 0.5], [14.3, 7.4, -20.2], [-8.6, 9.8, -17.2], [-1.9, 7.5, 19.9], [-4.5, -3.2, 1.8], [14.6, -0.9, -13.3]]}

C=CC[C@@H]1O[C@H]1[S@](C)=O

Energy above the relaxed shape: 9.8 kcal/mol

{"atoms": ["C", "C", "C", "C", "O", "C", "S", "C", "O", "H", "H", "H", "H", "H", "H", "H", "H", "H", "H"],
 "positions": [[-0.122, -1.39, 2.234], [-0.871, -2.071, 1.328], [-1.276, -1.618, 0.03], [-1.129, -0.143, -0.183], [-1.004, 0.315, -1.508], [0.133, 0.353, -0.653], [0.634, 2.027, -0.147], [1.475, 2.417, -1.69], [1.681, 1.827, 0.863], [0.193, -1.869, 3.16], [0.233, -0.443, 2.029], [-1.164, -3.167, 1.648], [-2.364, -1.865, -0.155], [-0.713, -2.175, -0.764], [-1.684, 0.488, 0.452], [0.984, -0.302, -0.873], [0.758, 2.436, -2.517], [1.873, 3.464, -1.575], [2.323, 1.753, -1.829]],
 "forces": [[-25.9, -56.7, -10.9], [19.6, -56.7, 86.1], [-40.9, -2.9, -58.6], [12.0, -28.9, 8.3], [4.8, 2.5, -15.2], [20.6, 20.2, -7.9], [-8.6, -8.6, -17.4], [4.3, 35.5, 1.8], [10.4, -1.1, 12.2], [-4.7, 4.3, -5.7], [15.7, 43.5, -5.6], [10.9, 52.1, -20.0], [23.4, 1.6, 4.1], [-9.3, 11.9, 11.0], [-17.5, 15.4, 15.9], [-7.3, 2.7, 0.4], [3.9, -6.8, 3.4], [-8.7, -23.0, 0.0], [-2.7, -5.0, -2.0]]}

CC#C[C@@H]1C[C@@H]1COC

Energy above the relaxed shape: 3.5 kcal/mol

{"atoms": ["C", "C", "C", "C", "C", "C", "C", "O", "C", "H", "H", "H", "H", "H", "H", "H", "H", "H", "H", "H", "H"],
 "positions": [[0.75, -0.981, -3.225], [1.093, -0.488, -1.894], [1.379, -0.073, -0.798], [1.716, 0.409, 0.516], [1.695, -0.55, 1.685], [0.65, 0.517, 1.584], [-0.758, 0.128, 1.276], [-1.44, 1.253, 0.766], [-2.766, 0.932, 0.423], [1.336, -0.467, -3.986], [-0.304, -0.813, -3.442], [0.934, -1.962, -3.303], [2.479, 1.175, 0.54], [2.464, -0.45, 2.435], [1.393, -1.562, 1.463], [0.748, 1.363, 2.25], [-1.259, -0.23, 2.185], [-0.768, -0.686, 0.542], [-3.324, 0.57, 1.292], [-2.796, 0.163, -0.355], [-3.234, 1.838, 0.05]],
 "forces": [[-15.3, 79.9, 4.9], [0.1, 1.7, 1.0], [-0.1, -0.5, -0.6], [0.6, 0.9, 0.5], [0.4, 0.9, 0.3], [-0.3, 0.4, 0.7], [0.3, -0.3, 0.0], [0.0, 0.0, 0.0], [0.2, 0.2, -0.8], [-0.6, 1.6, 0.4], [-0.1, 1.7, 0.1], [15.9, -84.7, -6.4], [-0.4, -0.4, 0.0], [-0.1, -0.1, -0.3], [-0.1, -0.7, -0.1], [0.0, -0.4, -0.4], [-0.1, 0.1, 0.1], [-0.1, 0.0, 0.0], [-0.3, -0.1, 0.4], [0.0, 0.3, 0.2], [0.1, -0.2, 0.0]]}

FC(F)[C@@H]1CC[C@@H]1[C@@H]1CO1

Energy above the relaxed shape: 6.1 kcal/mol

{"atoms": ["F", "C", "F", "C", "C", "C", "C", "C", "C", "O", "H", "H", "H", "H", "H", "H", "H", "H", "H", "H"],
 "positions": [[-1.457, -1.069, -1.943], [-0.162, -1.184, -1.53], [0.521, -1.776, -2.55], [0.41, 0.178, -1.27], [1.828, 0.115, -0.657], [1.214, 0.349, 0.741], [-0.082, 0.833, 0.053], [-1.399, 0.421, 0.635], [-1.556, 0.214, 2.073], [-1.472, -0.813, 1.254], [-0.146, -1.855, -0.673], [0.289, 0.763, -2.18], [2.436, 0.955, -0.985], [2.384, -0.806, -0.815], [1.044, -0.587, 1.269], [1.719, 1.051, 1.4], [-0.079, 1.917, -0.064], [-2.279, 0.689, 0.061], [-0.697, 0.347, 2.719], [-2.526, 0.35, 2.533]],
 "forces": [[0.0, -0.3, 0.3], [-0.3, 1.0, -1.2], [-0.2, -0.3, 0.7], [1.0, 0.5, 0.2], [-0.2, -0.2, 0.1], [0.0, 1.0, -0.8], [0.1, -1.3, -0.2], [0.6, 33.6, -10.2], [-6.6, 65.5, 56.0], [6.1, -109.3, -53.4], [0.1, -0.4, 0.3], [0.0, -0.2, 0.1], [-0.1, -0.2, 0.1], [0.2, 0.1, -0.1], [0.2, -0.5, 0.4], [-0.2, -0.3, 0.1], [0.1, -0.2, -0.1], [-0.5, -0.8, 0.0], [0.5, 6.3, 4.1], [-0.8, 6.1, 3.6]]}

C#CC/C(=N\C[Si](C)(C)C)OC

Energy above the relaxed shape: 40.0 kcal/mol

{"atoms": ["C", "C", "C", "C", "N", "C", "Si", "C", "C", "C", "O", "C", "H", "H", "H", "H", "H", "H", "H", "H", "H", "H", "H", "H", "H", "H", "H", "H", "H"],
 "positions": [[0.609, 2.708, 2.185], [-0.526, 2.205, 1.9], [-1.861, 1.648, 1.503], [-1.756, 1.112, 0.058], [-1.242, 0.072, -0.427], [-0.611, -0.871, 0.593], [1.144, -1.335, -0.065], [0.844, -2.207, -1.716], [1.99, 0.248, -0.377], [1.943, -2.425, 1.196], [-2.272, 2.02, -0.789], [-2.296, 1.64, -2.098], [1.607, 3.09, 2.535], [-2.047, 0.856, 2.115], [-2.4, 2.469, 1.472], [-0.538, -0.527, 1.652], [-1.239, -1.78, 0.649], [1.845, -2.474, -2.054], [0.349, -3.228, -1.487], [0.294, -1.637, -2.434], [1.52, 0.893, -1.05], [2.112, 0.796, 0.568], [3.023, 0.013, -0.827], [2.087, -1.783, 2.093], [1.436, -3.246, 1.471], [2.91, -2.717, 0.864], [-2.746, 2.376, -2.707], [-1.309, 1.368, -2.472], [-2.885, 0.606, -2.233]],
 "forces": [[-73.6, -36.8, -11.6], [108.7, 39.0, 24.6], [124.8, -33.5, -60.1], [1.9, 20.5, 3.9], [18.9, -38.2, 49.8], [-1.1, -3.3, -11.3], [-56.8, -4.6, -16.4], [6.9, -48.5, 42.8], [67.7, -16.4, 17.8], [36.9, 84.6, -1.8], [-12.8, 24.7, 31.3], [-13.1, -91.3, -40.5], [-42.1, -14.6, -16.0], [-30.0, -39.0, 44.7], [-85.0, 75.1, 5.8], [-3.3, 7.0, -16.5], [5.8, 6.5, -5.7], [0.4, 1.3, -12.6], [10.7, 37.7, -12.3], [-6.5, 5.4, -9.0], [-23.3, 18.8, -25.2], [4.9, -2.2, -6.2], [-28.4, 11.1, 17.7], [-0.2, -10.1, -8.7], [-46.7, -66.6, 19.5], [21.7, -6.7, -5.2], [-11.0, 22.1, -7.0], [2.8, 7.2, 0.8], [21.9, 50.8, 7.4]]}